Electron affinities of radicals (calculated, isolated molecules, 298.15 K, ±1.9 kJ/mol):

radical	anion	electron affinity (kJ/mol)
CC(=O)NC1CC1[NH]	CC(=O)NC1CC1[NH-]	139
[CH2]C(=O)NC1CC1N	[CH2-]C(=O)NC1CC1N	165
C#CCS[CH]C(N)=O	C#CCS[CH-]C(N)=O	195
[NH]c1cnoc1C(F)F	[NH-]c1cnoc1C(F)F	203
C#CCSCC([NH])=O	C#CCSCC([NH-])=O	307
[C]#CCSCC(N)=O	[C-]#CCSCC(N)=O	367